Reaction enthalpies from bond strengths (calculated, gas phase, 298.15 K, bond dissociation enthalpies in kJ/mol, machine-learned potential, ±2 kJ/mol)

CSN1CCC(C(C)(C)C)CC1=O + hydrogen ([H][H]) → CC(C)(C)C1CCNC(=O)C1 + methanethiol (CS)
Broken: N-S in CSN1CCC(C(C)(C)C)CC1=O 294.4, H-H in hydrogen ([H][H]) 435.4
Formed: N-H in CC(C)(C)C1CCNC(=O)C1 449.8, S-H in methanethiol (CS) 360.3
ΔH = 729.8 - 810.1 = -80.3 kJ/mol

CSN1CCC(C(C)C)CC1=O + hydrogen ([H][H]) → CCC1CCN(SC)C(=O)C1 + methane (C)
Broken: C-C in CSN1CCC(C(C)C)CC1=O 366.3, H-H in hydrogen ([H][H]) 435.4
Formed: C-H in CCC1CCN(SC)C(=O)C1 413.7, C-H in methane (C) 438.0
ΔH = 801.7 - 851.7 = -50.0 kJ/mol

CSN1CCC(C)CC1=O + hydrogen ([H][H]) → methanethiol (CS) + CC1CCNC(=O)C1
Broken: S-N in CSN1CCC(C)CC1=O 293.9, H-H in hydrogen ([H][H]) 435.4
Formed: S-H in methanethiol (CS) 360.3, N-H in CC1CCNC(=O)C1 449.8
ΔH = 729.3 - 810.1 = -80.8 kJ/mol

CSN1CCC(CO)CC1=O + hydrogen peroxide (OO) → water (O) + CSN1CCC(C(O)O)CC1=O
Broken: H-C in CSN1CCC(CO)CC1=O 398.4, O-O in hydrogen peroxide (OO) 209.5
Formed: H-O in water (O) 496.4, C-O in CSN1CCC(C(O)O)CC1=O 417.2
ΔH = 607.9 - 913.6 = -305.7 kJ/mol